# Computed vibrations (gas phase, harmonic)

## N#CCc1cccc(/C=C\C2CC2)c1, C13H13N

Frequencies (harmonic, cm-1): 13, 30, 50, 107, 122, 153, 196, 224, 273, 286, 347, 363, 425, 440, 474, 503, 586, 631, 688, 713, 751, 754, 781, 812, 839, 870, 891, 905, 920, 938, 965, 968, 982, 988, 1003, 1017, 1052, 1078, 1119, 1142, 1145, 1178, 1198, 1206, 1222, 1242, 1256, 1284, 1305, 1345, 1349, 1355, 1442, 1472, 1474, 1482, 1512, 1528, 1633, 1652, 1693, 2301, 3053, 3097, 3134, 3144, 3149, 3158, 3162, 3184, 3188, 3197, 3208, 3232, 3245
Zero-point energy: 139.8 kcal/mol
Entropy at 298.15 K (vibrations below 60 cm^-1 counted as 60): 473.4 J/(mol K)
Rotational constants (GHz): 2.112, 0.276, 0.260

## O=C(O)C(=O)CC(=O)[C@@H]1CO1, C6H6O5

Frequencies (harmonic, cm-1): 51, 62, 77, 103, 136, 196, 236, 289, 388, 406, 494, 500, 546, 581, 670, 703, 743, 792, 856, 882, 900, 932, 991, 1090, 1126, 1160, 1168, 1201, 1210, 1258, 1275, 1341, 1401, 1422, 1445, 1535, 1765, 1787, 1838, 3081, 3125, 3140, 3176, 3229, 3667
Zero-point energy: 75.7 kcal/mol
Entropy at 298.15 K (vibrations below 60 cm^-1 counted as 60): 428.3 J/(mol K)
Rotational constants (GHz): 2.089, 0.737, 0.660

## C=C(c1c(Cl)sc([N+](=O)[O-])c1OC(F)(F)F)C(C)C, C10H9ClF3NO3S

Frequencies (harmonic, cm-1): 23, 33, 41, 49, 56, 79, 96, 121, 130, 153, 171, 208, 228, 274, 281, 299, 306, 322, 334, 342, 363, 380, 425, 458, 481, 519, 537, 586, 594, 624, 661, 690, 725, 742, 752, 771, 812, 852, 900, 920, 934, 940, 965, 979, 1039, 1122, 1126, 1138, 1169, 1200, 1219, 1239, 1271, 1315, 1340, 1374, 1381, 1393, 1406, 1420, 1448, 1494, 1497, 1503, 1511, 1521, 1580, 1605, 1687, 3031, 3035, 3040, 3107, 3112, 3116, 3122, 3159, 3250
Zero-point energy: 117.4 kcal/mol
Entropy at 298.15 K (vibrations below 60 cm^-1 counted as 60): 594.1 J/(mol K)
Rotational constants (GHz): 0.365, 0.308, 0.200

## O=Cc1cccc(/C=C/CC(F)(F)F)c1, C11H9F3O

Frequencies (harmonic, cm-1): 12, 47, 49, 74, 110, 123, 185, 220, 238, 264, 293, 366, 393, 442, 444, 471, 542, 543, 556, 638, 656, 661, 698, 787, 795, 830, 873, 926, 930, 938, 974, 994, 1002, 1015, 1021, 1084, 1110, 1148, 1172, 1184, 1193, 1261, 1284, 1300, 1323, 1330, 1348, 1356, 1400, 1420, 1473, 1478, 1523, 1635, 1649, 1714, 1756, 2933, 3064, 3126, 3147, 3174, 3177, 3187, 3192, 3208
Zero-point energy: 110.7 kcal/mol
Entropy at 298.15 K (vibrations below 60 cm^-1 counted as 60): 491.9 J/(mol K)
Rotational constants (GHz): 1.539, 0.206, 0.189

## O=Cc1cccc(/C=C\CC(F)(F)F)c1, C11H9F3O

Frequencies (harmonic, cm-1): 35, 45, 50, 89, 113, 138, 201, 218, 242, 267, 378, 393, 417, 441, 451, 469, 540, 544, 555, 647, 662, 677, 717, 762, 790, 828, 863, 928, 935, 944, 958, 1001, 1009, 1015, 1025, 1046, 1103, 1139, 1180, 1182, 1187, 1250, 1264, 1288, 1314, 1328, 1347, 1386, 1409, 1446, 1469, 1483, 1523, 1627, 1652, 1704, 1757, 2934, 3068, 3134, 3154, 3178, 3182, 3188, 3198, 3211
Zero-point energy: 111.0 kcal/mol
Entropy at 298.15 K (vibrations below 60 cm^-1 counted as 60): 484.3 J/(mol K)
Rotational constants (GHz): 0.948, 0.339, 0.266

## N#C[C@@H]1CSC[C@](OC(=O)c2nnsn2)(C(=O)Cl)C1, C9H7ClN4O3S2

Frequencies (harmonic, cm-1): 24, 30, 41, 58, 86, 100, 108, 124, 157, 176, 183, 231, 245, 275, 277, 319, 337, 360, 396, 447, 462, 491, 505, 528, 544, 559, 608, 658, 677, 710, 775, 789, 800, 806, 842, 852, 876, 882, 886, 915, 965, 1008, 1032, 1092, 1100, 1105, 1150, 1198, 1226, 1237, 1257, 1275, 1288, 1302, 1342, 1363, 1379, 1398, 1465, 1470, 1476, 1492, 1810, 1838, 2291, 3050, 3056, 3078, 3079, 3118, 3125, 3151
Zero-point energy: 104.9 kcal/mol
Entropy at 298.15 K (vibrations below 60 cm^-1 counted as 60): 570.1 J/(mol K)
Rotational constants (GHz): 0.373, 0.213, 0.180